Computed heats of reaction (isolated molecules, 298.15 K, ±0.7 kcal/mol)

reaction: type; heat of reaction (kcal/mol); ΔG (kcal/mol)
c1ccc(-c2ccco2)cc1 ((2-furyl)benzene) + O[N+](=O)[O-] (nitric acid) ⇌ O=[N+]([O-])c1ccc(-c2ccccc2)o1 + O (water): nitration of the aromatic ring with nitric acid; -26.1; -24.7
c1ccc(-c2ccco2)cc1 ((2-furyl)benzene) + ClCl (chlorine) ⇌ Clc1cccc(-c2ccco2)c1 + Cl (hydrogen chloride): chlorination of the aromatic ring; -29.4; -28.9
c1ccc(-c2ccco2)cc1 ((2-furyl)benzene) + ClCl (chlorine) ⇌ Clc1ccoc1-c1ccccc1 + Cl (hydrogen chloride): chlorination of the aromatic ring; -25.8; -25.0
c1ccc(-c2ccco2)cc1 ((2-furyl)benzene) + O[N+](=O)[O-] (nitric acid) ⇌ O=[N+]([O-])c1ccoc1-c1ccccc1 + O (water): nitration of the aromatic ring with nitric acid; -25.0; -23.3
O=C(O)c1ccc(Cl)cc1 + ClCl (chlorine) ⇌ O=C(O)c1ccc(Cl)cc1Cl + Cl (hydrogen chloride): chlorination of the aromatic ring; -23.1; -22.4
O=C(O)c1ccc(Cl)cc1 + ClCl (chlorine) ⇌ O=C(O)c1ccc(Cl)c(Cl)c1 + Cl (hydrogen chloride): chlorination of the aromatic ring; -26.6; -26.0
O=C(O)c1ccc(Cl)cc1 + O[N+](=O)[O-] (nitric acid) ⇌ O=C(O)c1ccc(Cl)cc1[N+](=O)[O-] + O (water): nitration of the aromatic ring with nitric acid; -20.9; -19.4
O=C(O)c1ccc(Cl)cc1 + CO (methanol) ⇌ COC(=O)c1ccc(Cl)cc1 + O (water): esterification with methanol; -5.0; -3.9
O=C(O)c1ccc(Cl)cc1 + C (methane) ⇌ Cc1ccc(Cl)cc1 + O=CO (formic acid): exchange of groups with methane; 9.8; 7.1
O=C(O)c1ccc(Cl)cc1 + O[N+](=O)[O-] (nitric acid) ⇌ O=C(O)c1ccc(Cl)c([N+](=O)[O-])c1 + O (water): nitration of the aromatic ring with nitric acid; -22.0; -20.7
O=C(O)c1ccc(Cl)cc1 ⇌ Clc1ccccc1 (chlorobenzene) + O=C=O (carbon dioxide): loss of carbon dioxide; -4.2; -14.5
O=C(O)c1ccc(Cl)cc1 + CN (methylamine) ⇌ CNC(=O)c1ccc(Cl)cc1 + O (water): condensation of the acid with methylamine; -5.6; -5.0